Bonds broken and formed (calculated, isolated molecules, 298.15 K, bond dissociation enthalpies in kcal/mol, machine-learned potential, ±0.5 kcal/mol):

BrC12CCNCC1CC2 + Br (hydrogen bromide) -> BrBr (bromine) + C1CC2CCC2CN1: ΔH 17.2 kcal/mol
  broken: Br-C in BrC12CCNCC1CC2 73.6, Br-H in Br (hydrogen bromide) 87.2
  formed: Br-Br in BrBr (bromine) 46.0, C-H in C1CC2CCC2CN1 97.6